**Calculated isomers (gas phase, 298.15 K)**

C8H7F3O3 (±0.6 kcal/mol)

isomer	ΔH relative to the lowest isomer listed (kcal/mol)
CC#CC(=O)CCC(=O)OC(F)(F)F	22.1
O=C(Cc1ccco1)[C@H](O)C(F)(F)F	10.3
C#C[C@H](C=C)OC(=O)COC(F)(F)F	50.5
C#CCC(=O)CCC(=O)OC(F)(F)F	24.1
O=C(O)/C=C/C=C/C=C\OC(F)(F)F	9.7
O=C(O)[C@@H]1C=C[C@@H](OC(F)(F)F)C=C1	0.0
CC#C[C@H]1C(=O)OC[C@@H]1OC(F)(F)F	26.0
C#CC/C(O)=C/C(=O)COC(F)(F)F	36.7
O[C@H](/C=C/OC(F)(F)F)c1ccco1	26.2
O/C(=C\OC(F)(F)F)Cc1ccco1	19.9
C=C/C=C(\CC(=O)O)C(=O)C(F)(F)F	7.7
O=C(COC(F)(F)F)Cc1ccco1	12.3

C4H4N8O4 (±0.3 kcal/mol)

isomer	ΔH relative to the lowest isomer listed (kcal/mol)
O/N=C\n1nnc(O[C@H](O)c2nnon2)n1	1.6
O/N=C/n1nnc(O[C@H](O)c2nnon2)n1	0.0

C4H11FN2O2S (±0.5 kcal/mol)

isomer	ΔH relative to the lowest isomer listed (kcal/mol)
CN(C)CNS(=O)(=O)CF	6.9
CN(C)CS(=O)(=O)NCF	0.0

C10H12S (±0.5 kcal/mol)

isomer	ΔH relative to the lowest isomer listed (kcal/mol)
CC(C)C=C=Cc1cccs1	28.3
Cc1ccc(/C=C/CS)cc1	0.0
CC#C/C=C/C=C/C=C\SC	58.8

C15H18O2 (±0.3 kcal/mol)

isomer	ΔH relative to the lowest isomer listed (kcal/mol)
C=C[C@H](C[C@@H](C=C)c1ccccc1)C(=O)OC	0.0
C=C[C@@H](C[C@@H](C=C)C(=O)OC)c1ccccc1	0.0

C8H10O2 (±0.5 kcal/mol)

isomer	ΔH relative to the lowest isomer listed (kcal/mol)
CCC(=O)c1cc(C)co1	0.0
C=C(C)C1=C[C@H](C(=O)O)C1	15.4
COCc1ccc(O)cc1	2.5
C#C[C@H](C=O)/C=C\CCO	55.2
C=CCc1ccc(CO)o1	20.9
C=Cc1ccc(CCO)o1	14.9
COc1cocc1C1CC1	40.2
C#CC[C@H](C(=C)C)C(=O)O	26.9

C12H13NOS (±0.2 kcal/mol)

isomer	ΔH relative to the lowest isomer listed (kcal/mol)
C=C[C@H](S/C=C\c1ccncc1)C(C)=O	0.9
C=C[C@H](S/C=C/c1ccncc1)C(C)=O	0.0

C9H17N (±0.5 kcal/mol)

isomer	ΔH relative to the lowest isomer listed (kcal/mol)
C=C(/C=C/C(C)(C)C)CN	23.6
C=CC[C@H](CN)CC1CC1	40.3
C=CN[C@H](C=C)C(C)(C)C	30.2
C=CN1CCC(CC)CC1	21.0
C1CCC[C@H]2NC[C@H]2CC1	26.1
CC#C[C@H](CN)CC(C)C	38.4
C=C[C@H](CC)C[C@H](N)C=C	31.8
CCC[C@H](C#N)C(C)(C)C	0.0